Geometry, computed (isolated molecules, Å, at the energy minimum):

C1C[C@H]2[C@H]3CNC[C@H]3O[C@@H]2C1, C9H15NO

26
C1C[C@H]2[C@H]3CNC[C@H]3O[C@@H]2C1 C9H15NO
O 1.371 0.694 -0.970
H 1.684 -1.254 2.973
H -2.591 -0.553 -1.588
N -1.607 1.293 -1.158
C -0.650 1.239 -2.261
H 1.102 -1.596 0.123
C 0.334 0.168 -1.814
H -1.113 0.918 -3.207
H 0.751 0.178 3.344
C -1.905 -0.107 -0.855
H 0.827 -0.309 -2.659
H -0.158 2.196 -2.413
H -0.649 -1.782 -1.433
C 1.927 0.344 1.490
C -0.144 -1.062 1.763
H 2.791 -0.231 1.154
H -0.340 -2.094 2.048
H -2.440 1.810 -1.403
H -2.360 -0.199 0.131
C 0.288 -0.888 0.319
H -1.041 -0.479 1.974
H 2.277 1.293 1.888
C -0.546 -0.812 -0.952
H 0.177 1.223 0.621
C 1.083 -0.463 2.529
C 0.934 0.474 0.359

Rotational constants (GHz): 2.196, 0.949, 0.800

C1C[C@H]2[C@H]3CNC[C@@H]3O[C@H]2C1, C9H15NO

26
C1C[C@H]2[C@H]3CNC[C@@H]3O[C@H]2C1 C9H15NO
C 0.393 -0.358 -1.048
H -0.669 3.284 1.352
N 0.142 2.863 0.927
H -1.283 2.025 -0.462
H 0.245 -3.408 0.399
H -1.732 -0.345 -0.606
H -1.382 -0.551 -2.319
C 0.734 1.839 1.831
C 0.940 -1.357 0.042
C -1.044 -0.811 -1.317
H -0.486 -2.814 -1.886
C -0.998 -2.316 -1.059
H -1.982 -2.771 -0.958
H 0.308 1.917 2.829
H 1.891 -1.804 -0.242
H 1.656 1.238 -0.428
C 0.407 0.557 1.105
C -0.158 -2.414 0.214
H -0.762 -2.135 1.080
O 1.191 -0.605 1.248
C 0.600 0.967 -0.336
H -0.654 0.319 1.276
H 1.816 1.968 1.902
H 0.062 2.907 -1.200
C -0.214 2.241 -0.385
H 0.982 -0.439 -1.961

Rotational constants (GHz): 2.332, 0.891, 0.735

C1C[C@H]2[C@H]3CCSC[C@H]3O[C@@H]2C1, C10H16OS

28
C1C[C@H]2[C@H]3CCSC[C@H]3O[C@@H]2C1 C10H16OS
H -2.278 2.685 -0.405
C 0.894 -2.509 -1.419
C -1.515 0.806 0.316
H -0.771 -1.805 0.558
C 1.261 -1.769 -0.089
H -0.430 -1.729 -3.019
H -0.541 -0.024 2.089
H 1.780 0.652 1.528
C 0.921 1.160 1.086
H -2.414 0.691 0.921
H 1.595 -2.457 0.684
H 2.063 -1.052 -0.265
S -0.916 3.242 1.426
C 0.638 2.411 1.907
H 0.769 -3.576 -1.246
H 0.538 2.147 2.959
H 1.455 3.124 1.810
C -1.341 2.273 -0.036
O -1.722 0.046 -0.896
H 1.215 1.438 0.072
C -0.041 -1.056 0.235
C -0.437 -1.883 -1.943
C -0.496 -0.611 -1.131
H -1.292 -2.510 -1.690
H -0.593 2.398 -0.818
H 0.236 0.103 -1.542
C -0.267 0.206 1.059
H 1.691 -2.399 -2.151

Rotational constants (GHz): 1.937, 0.542, 0.457

C1C[C@H]2[C@@H](C1)OC[C@H]2O[C@H]1CC[C@@H]2CC[C@]23CNC[C@H]3C1, C18H29NO2

50
C1C[C@H]2[C@@H](C1)OC[C@H]2O[C@H]1CC[C@@H]2CC[C@]23CNC[C@H]3C1 C18H29NO2
H -1.103 4.374 1.865
C -0.807 2.398 3.493
H 0.879 -3.158 -0.746
N -2.294 2.476 3.537
C -0.251 -0.497 0.318
O 0.325 -0.195 -0.953
C 0.788 -2.552 -1.647
C -0.594 3.578 1.325
C 0.768 1.983 1.327
H 1.333 -3.869 -4.721
C 1.740 -3.049 -2.753
H -1.283 -3.527 -4.154
H 2.500 0.072 -2.789
C 0.962 3.510 1.384
C -1.624 1.082 1.780
H -1.455 1.157 -0.371
H 1.528 3.981 0.583
H -3.645 1.083 2.641
H -2.646 2.063 4.387
H 0.263 -0.716 2.382
C -2.852 1.770 2.348
H 2.147 -1.146 -0.737
H -2.395 -0.197 0.220
H -1.194 -1.726 -2.101
H 0.502 1.822 0.278
H -1.395 0.308 2.521
C -0.632 -2.647 -2.249
C 1.640 0.803 1.667
O 2.308 -1.878 -3.364
H 1.462 -1.326 1.297
H 2.567 -3.655 -2.383
C 0.859 -3.794 -3.744
C 1.742 -0.709 -2.798
C -0.586 2.171 2.002
H -0.608 -1.533 0.288
C 1.283 -1.120 -1.410
H -3.271 2.496 1.647
H 0.878 -0.358 -3.371
H 2.511 0.784 1.008
H 0.677 -4.804 -3.369
H -1.180 -3.452 -1.757
C 0.796 -0.477 1.460
C -0.436 -2.987 -3.734
H -0.411 1.565 4.086
H -0.303 -2.077 -4.319
H -0.941 3.545 0.292
H 1.331 3.857 2.348
H -0.376 3.326 3.869
C -1.516 0.415 0.427
H 2.011 0.829 2.693

Rotational constants (GHz): 0.788, 0.157, 0.145

C1C[C@H]2OC[C@H]2S1, C5H8OS

15
C1C[C@H]2OC[C@H]2S1 C5H8OS
S -1.370 -1.143 -0.655
C -0.152 1.371 -1.197
H -0.433 2.418 -1.328
H 0.268 -2.696 0.138
H 0.025 1.305 1.584
C 0.290 -1.637 -0.107
H 0.045 0.908 -2.164
H 0.024 -1.090 1.962
H -1.992 1.064 0.049
C 0.136 0.642 0.725
H 1.653 -0.747 1.344
O 0.967 1.239 -0.294
C -1.065 0.586 -0.248
C 0.591 -0.749 1.095
H 1.012 -1.470 -0.904

Rotational constants (GHz): 3.586, 2.428, 1.790

C1C[C@H]2[C@H]3NCC[C@@H]3CO[C@H]2C1, C10H17NO

29
C1C[C@H]2[C@H]3NCC[C@@H]3CO[C@H]2C1 C10H17NO
C 0.399 3.027 0.441
H -0.534 2.558 2.384
C -0.157 -2.770 -0.915
H -0.936 -0.254 -2.660
H -1.719 -2.481 -2.421
H -1.692 0.092 -1.127
H 1.745 0.720 0.190
C -1.392 -2.051 -1.476
H 1.341 3.579 0.490
H 1.026 2.349 -1.415
C 0.525 -1.706 -0.078
H -2.216 -2.143 -0.772
C 0.687 0.776 -0.127
H 1.160 2.090 2.260
C 0.130 -0.469 1.924
H -0.473 -0.540 2.828
H 0.518 -3.065 -1.720
C -0.977 -0.566 -1.619
H -0.406 3.752 0.334
H -0.399 -3.654 -0.328
O -0.226 -1.590 1.127
C 0.412 -0.453 -0.967
H 1.567 -1.939 0.171
C -0.144 0.791 1.139
H 1.181 -0.548 -1.740
N 0.368 2.078 -0.697
H -1.199 0.787 0.855
C 0.219 2.156 1.710
H 1.190 -0.525 2.208

Rotational constants (GHz): 1.870, 0.756, 0.615